Calculated positions (Å), relaxed molecules. Atoms in the order of the SMILES, hydrogens last

C=CCCc1cccc(C2CC2)c1

Bonds of each atom but hydrogen, with their lengths:
C1: C2 1.333, H14 1.081, H15 1.082
C2: C1 1.333, C3 1.494, H16 1.085
C3: C2 1.494, C4 1.534, H17 1.092, H18 1.092
C4: C3 1.534, C5 1.503, H19 1.091, H20 1.093
C5: C4 1.503, C6 1.395, C13 1.392
C6: C5 1.395, C7 1.388, H21 1.082
C7: C6 1.388, C8 1.390, H22 1.081
C8: C7 1.390, C9 1.394, H23 1.083
C9: C8 1.394, C10 1.484, C13 1.396
C10: C9 1.484, C11 1.509, C12 1.508, H24 1.080
C11: C10 1.509, C12 1.497, H25 1.080, H26 1.079
C12: C10 1.508, C11 1.497, H27 1.080, H28 1.080
C13: C5 1.392, C9 1.396, H29 1.085

Double bond: C1=C2
Aromatic bonds: C5:C6, C5:C13, C6:C7, C7:C8, C8:C9, C9:C13

29
C=CCCc1cccc(C2CC2)c1
C -3.408 2.867 1.466
C -3.461 1.699 0.826
C -2.334 1.110 0.041
C -1.847 -0.214 0.644
C -0.736 -0.827 -0.162
C -1.014 -1.710 -1.206
C 0.019 -2.234 -1.971
C 1.337 -1.881 -1.704
C 1.640 -1.001 -0.666
C 3.055 -0.642 -0.398
C 3.420 0.755 0.040
C 3.528 -0.380 1.010
C 0.589 -0.483 0.093
H -4.249 3.239 2.034
H -2.518 3.482 1.432
H -4.369 1.107 0.884
H -2.651 0.925 -0.988
H -1.502 1.816 -0.004
H -1.511 -0.033 1.666
H -2.687 -0.911 0.702
H -2.039 -1.990 -1.410
H -0.201 -2.921 -2.776
H 2.139 -2.295 -2.302
H 3.765 -1.130 -1.049
H 2.605 1.452 0.166
H 4.332 1.181 -0.350
H 4.514 -0.729 1.278
H 2.788 -0.451 1.793
H 0.798 0.199 0.910

CC(=O)OCC(=O)SC[C@@H]1CO1

Bonds of each atom but hydrogen, with their lengths:
C1: C2 1.495, H13 1.088, H14 1.083, H15 1.088
C2: C1 1.495, O3 1.199, O4 1.360
O3: C2 1.199
O4: C2 1.360, C5 1.419
C5: O4 1.419, C6 1.517, H16 1.087, H17 1.087
C6: C5 1.517, O7 1.203, S8 1.773
O7: C6 1.203
S8: C6 1.773, C9 1.807
C9: S8 1.807, C10 1.501, H18 1.088, H19 1.088
C10: C9 1.501, C11 1.460, O12 1.426, H20 1.085
C11: C10 1.460, O12 1.436, H21 1.082, H22 1.081
O12: C10 1.426, C11 1.436

Double bonds: C2=O3, C6=O7

22
CC(=O)OCC(=O)SC[C@@H]1CO1
C 3.655 1.587 0.203
C 2.682 0.764 0.985
O 2.863 -0.345 1.404
O 1.515 1.440 1.162
C 0.502 0.709 1.836
C -0.270 -0.219 0.917
O -1.042 -1.030 1.358
S 0.042 0.036 -0.810
C -1.060 -1.231 -1.477
C -2.448 -0.706 -1.701
C -3.516 -0.968 -0.741
O -3.429 -1.705 -1.970
H 3.244 1.776 -0.787
H 4.594 1.053 0.122
H 3.803 2.549 0.690
H -0.194 1.444 2.233
H 0.916 0.110 2.643
H -1.077 -2.070 -0.785
H -0.614 -1.548 -2.417
H -2.523 0.174 -2.331
H -4.357 -0.289 -0.683
H -3.283 -1.534 0.150

O=C1OC[C@@H](C2CCC2)[C@H]1[C@H]1CO1

Bonds of each atom but hydrogen, with their lengths:
O1: C2 1.196
C2: O1 1.196, O3 1.353, C10 1.520
O3: C2 1.353, C4 1.441
C4: O3 1.441, C5 1.528, H14 1.088, H15 1.090
C5: C4 1.528, C6 1.517, C10 1.532, H16 1.090
C6: C5 1.517, C7 1.547, C9 1.549, H17 1.095
C7: C6 1.547, C8 1.544, H18 1.088, H19 1.092
C8: C7 1.544, C9 1.543, H20 1.089, H21 1.087
C9: C6 1.549, C8 1.543, H22 1.090, H23 1.087
C10: C2 1.520, C5 1.532, C11 1.497, H24 1.096
C11: C10 1.497, C12 1.456, O13 1.429, H25 1.084
C12: C11 1.456, O13 1.434, H26 1.082, H27 1.082
O13: C11 1.429, C12 1.434

Double bond: O1=C2

C5 [C@@H]: H16, C6, C10 clockwise seen from C4

27
O=C1OC[C@@H](C2CCC2)[C@H]1[C@H]1CO1
O -2.816 0.211 -1.914
C -1.647 0.411 -1.758
O -1.077 1.620 -1.966
C 0.337 1.544 -1.700
C 0.517 0.347 -0.767
C 0.330 0.744 0.685
C 1.366 1.720 1.292
C 1.292 0.913 2.606
C 0.705 -0.264 1.800
C -0.582 -0.575 -1.306
C -1.135 -1.610 -0.377
C -1.490 -2.938 -0.857
O -0.276 -2.723 -0.124
H 0.636 2.491 -1.256
H 0.858 1.408 -2.648
H 1.505 -0.096 -0.889
H -0.681 1.130 0.849
H 1.116 2.778 1.324
H 2.336 1.596 0.807
H 0.554 1.335 3.286
H 2.219 0.746 3.149
H 1.483 -0.944 1.453
H -0.089 -0.850 2.255
H -0.216 -1.078 -2.208
H -1.648 -1.235 0.501
H -2.243 -3.511 -0.332
H -1.355 -3.173 -1.905

C=C/C=C(/C=O)[Si](C)(C)C

Bonds of each atom but hydrogen, with their lengths:
C1: C2 1.340, H11 1.081, H12 1.080
C2: C1 1.340, C3 1.449, H13 1.080
C3: C2 1.449, C4 1.355, H14 1.092
C4: C3 1.355, C5 1.478, Si7 1.892
C5: C4 1.478, O6 1.213, H15 1.108
O6: C5 1.213
Si7: C4 1.892, C8 1.864, C9 1.871, C10 1.864
C8: Si7 1.864, H16 1.089, H17 1.092, H18 1.090
C9: Si7 1.871, H19 1.092, H20 1.091, H21 1.091
C10: Si7 1.864, H22 1.092, H23 1.088, H24 1.090

Double bonds: C1=C2, C3=C4, C5=O6

C3=C4 Z: C2 and Si7 on the same side

24
C=C/C=C(/C=O)[Si](C)(C)C
C 1.526 -0.233 -3.484
C 0.915 -0.044 -2.307
C 1.158 -0.914 -1.174
C 0.628 -0.847 0.071
C 1.111 -1.912 0.975
O 0.769 -2.040 2.132
Si -0.607 0.360 0.845
C -2.092 -0.619 1.402
C -1.183 1.685 -0.344
C 0.235 1.191 2.286
H 2.226 -1.045 -3.626
H 1.342 0.419 -4.325
H 0.221 0.775 -2.190
H 1.865 -1.722 -1.373
H 1.833 -2.622 0.525
H -1.805 -1.363 2.143
H -2.839 0.043 1.845
H -2.560 -1.133 0.562
H -1.884 2.331 0.189
H -0.366 2.315 -0.698
H -1.709 1.276 -1.208
H -0.439 1.914 2.751
H 0.525 0.458 3.036
H 1.128 1.727 1.964